## Conformers, calculated (isolated molecules, atoms numbered as in the SMILES, hydrogens last, machine-learned potential, ±0.4 kJ/mol)

### CC(=O)CC[C@@H](C)OC(=O)CB(O)O

| conformer | shape | energy above the lowest (kJ/mol) |
| --- | --- | --- |
| 1 | C1-C2-C4-C5 163°; C2-C4-C5-C6 -66°; C4-C5-C6-C7 177°; C5-C6-O8-C9 100°; C6-O8-C9-O10 -3°; hydrogen bond O14-H···O10 1.91 Å | 0.0 |
| 2 | C1-C2-C4-C5 164°; C2-C4-C5-C6 -67°; C4-C5-C6-C7 177°; C5-C6-O8-C9 98°; C6-O8-C9-O10 -1°; hydrogen bond O14-H···O10 1.94 Å | 11.2 |
| 3 | C1-C2-C4-C5 61°; C2-C4-C5-C6 -176°; C4-C5-C6-C7 -59°; C5-C6-O8-C9 80°; C6-O8-C9-O10 0°; hydrogen bond O14-H···O10 1.93 Å | 14.4 |

### CC(=O)CC[C@@H](C)OC(=O)CC#N

| conformer | shape | energy above the lowest (kJ/mol) |
| --- | --- | --- |
| 1 | C1-C2-C4-C5 164°; C2-C4-C5-C6 -82°; C4-C5-C6-C7 -66°; C5-C6-O8-C9 82°; C6-O8-C9-O10 11° | 0.0 |
| 2 | C1-C2-C4-C5 60°; C2-C4-C5-C6 69°; C4-C5-C6-C7 180°; C5-C6-O8-C9 142°; C6-O8-C9-O10 8° | 2.5 |
| 3 | C1-C2-C4-C5 168°; C2-C4-C5-C6 -64°; C4-C5-C6-C7 -172°; C5-C6-O8-C9 155°; C6-O8-C9-O10 8° | 2.8 |
| 4 | C1-C2-C4-C5 169°; C2-C4-C5-C6 -174°; C4-C5-C6-C7 -62°; C5-C6-O8-C9 81°; C6-O8-C9-O10 9° | 11.0 |

### CC(=O)CC[C@@H](C)OC(=O)CC(=O)O

| conformer | shape | energy above the lowest (kJ/mol) |
| --- | --- | --- |
| 1 | C1-C2-C4-C5 162°; C2-C4-C5-C6 -65°; C4-C5-C6-C7 178°; C5-C6-O8-C9 98°; C6-O8-C9-O10 -1° | 0.0 |
| 2 | C1-C2-C4-C5 165°; C2-C4-C5-C6 -68°; C4-C5-C6-C7 -180°; C5-C6-O8-C9 149°; C6-O8-C9-O10 6° | 1.6 |
| 3 | C1-C2-C4-C5 -176°; C2-C4-C5-C6 -177°; C4-C5-C6-C7 180°; C5-C6-O8-C9 102°; C6-O8-C9-O10 1° | 6.1 |
| 4 | C1-C2-C4-C5 176°; C2-C4-C5-C6 176°; C4-C5-C6-C7 177°; C5-C6-O8-C9 146°; C6-O8-C9-O10 4° | 6.8 |
| 5 | C1-C2-C4-C5 57°; C2-C4-C5-C6 57°; C4-C5-C6-C7 67°; C5-C6-O8-C9 83°; C6-O8-C9-O10 -4° | 13.7 |

### CC(=O)CC[C@@H](C)OC(=O)CC1CCC1

| conformer | shape | energy above the lowest (kJ/mol) |
| --- | --- | --- |
| 1 | C1-C2-C4-C5 160°; C2-C4-C5-C6 -66°; C4-C5-C6-C7 178°; C5-C6-O8-C9 98°; C6-O8-C9-O10 -2° | 0.0 |
| 2 | C1-C2-C4-C5 178°; C2-C4-C5-C6 -177°; C4-C5-C6-C7 -179°; C5-C6-O8-C9 104°; C6-O8-C9-O10 -1° | 7.7 |
| 3 | C1-C2-C4-C5 58°; C2-C4-C5-C6 55°; C4-C5-C6-C7 66°; C5-C6-O8-C9 80°; C6-O8-C9-O10 0° | 8.0 |
| 4 | C1-C2-C4-C5 -166°; C2-C4-C5-C6 88°; C4-C5-C6-C7 -57°; C5-C6-O8-C9 81°; C6-O8-C9-O10 0° | 10.9 |
| 5 | C1-C2-C4-C5 -174°; C2-C4-C5-C6 177°; C4-C5-C6-C7 70°; C5-C6-O8-C9 81°; C6-O8-C9-O10 2° | 11.7 |

### CC(=O)CC[C@@H](C)OC(=O)CF

| conformer | shape | energy above the lowest (kJ/mol) |
| --- | --- | --- |
| 1 | C1-C2-C4-C5 144°; C2-C4-C5-C6 -76°; C4-C5-C6-C7 -67°; C5-C6-O8-C9 83°; C6-O8-C9-O10 8° | 0.0 |
| 2 | C1-C2-C4-C5 -164°; C2-C4-C5-C6 81°; C4-C5-C6-C7 165°; C5-C6-O8-C9 89°; C6-O8-C9-O10 1° | 0.7 |
| 3 | C1-C2-C4-C5 171°; C2-C4-C5-C6 -70°; C4-C5-C6-C7 -180°; C5-C6-O8-C9 158°; C6-O8-C9-O10 1° | 1.8 |
| 4 | C1-C2-C4-C5 -177°; C2-C4-C5-C6 -177°; C4-C5-C6-C7 -179°; C5-C6-O8-C9 157°; C6-O8-C9-O10 1° | 3.5 |
| 5 | C1-C2-C4-C5 178°; C2-C4-C5-C6 -176°; C4-C5-C6-C7 179°; C5-C6-O8-C9 102°; C6-O8-C9-O10 -3° | 4.9 |

### CC(=O)CC[C@@H](C)OC(=O)CNC(C)=O

| conformer | shape | energy above the lowest (kJ/mol) |
| --- | --- | --- |
| 1 | C1-C2-C4-C5 162°; C2-C4-C5-C6 -66°; C4-C5-C6-C7 178°; C5-C6-O8-C9 99°; C6-O8-C9-O10 -2° | 0.0 |
| 2 | C1-C2-C4-C5 -177°; C2-C4-C5-C6 179°; C4-C5-C6-C7 -178°; C5-C6-O8-C9 100°; C6-O8-C9-O10 6° | 0.7 |
| 3 | C1-C2-C4-C5 59°; C2-C4-C5-C6 75°; C4-C5-C6-C7 -177°; C5-C6-O8-C9 144°; C6-O8-C9-O10 7°; hydrogen bond N12-H···O3 2.24 Å | 8.1 |
| 4 | C1-C2-C4-C5 -176°; C2-C4-C5-C6 177°; C4-C5-C6-C7 69°; C5-C6-O8-C9 83°; C6-O8-C9-O10 2° | 10.1 |
| 5 | C1-C2-C4-C5 174°; C2-C4-C5-C6 -176°; C4-C5-C6-C7 -58°; C5-C6-O8-C9 82°; C6-O8-C9-O10 0° | 10.1 |